## Electron affinities of radicals, calculated (gas phase, 298.15 K, ±0.6 kcal/mol)

| radical | anion | electron affinity (kcal/mol) |
| --- | --- | --- |
| [CH2]C(=O)NC1CCN(C(=O)OC)C1 | [CH2-]C(=O)NC1CCN(C(=O)OC)C1 | 42.4 |
| COC(=O)N1CCC([N]C(C)=O)C1 | COC(=O)N1CCC([N-]C(C)=O)C1 | 70.7 |